**Interaction energies (computed, isolated molecules, molecules kept rigid in the shapes that they have in contact, zero with the same shapes far apart, ±0.4 kJ/mol)**

acetone (CC(C)=O) and phenol (Oc1ccccc1), O···H:

distance (Å): energy (kJ/mol)
1.45: -16
1.65: -36
1.85: -40
2.05: -38
2.25: -33
2.55: -26
2.85: -20
3.35: -12
3.85: -8
4.85: -4
5.85: -2
7.85: -1

methylamine (CN) and dimethyl sulfone (CS(C)(=O)=O), N···S:

3.18: -15
3.38: -26
3.58: -29
3.78: -28
3.98: -24
4.28: -19
4.58: -15
5.08: -9
5.58: -6
6.58: -3
7.58: -2
9.58: -1

NC/C=C/Cl and benzene (c1ccccc1), C···C:

3.16: -12
3.36: -19
3.56: -20
3.76: -19
3.96: -17
4.26: -14
4.56: -11
5.06: -7
5.56: -4
6.56: -2
7.56: -1
9.56: 0

C=CCN and 2-pyridone (O=c1cccc[nH]1), N···H:

1.51: -22
1.71: -44
1.91: -49
2.11: -46
2.31: -41
2.61: -31
2.91: -23
3.41: -13
3.91: -8
4.91: -3
5.91: -1
7.91: 0

N#C[C@@H](N)CN and dimethyl sulfide (CSC), C···S:

3.20: -14
3.40: -22
3.60: -24
3.80: -23
4.00: -20
4.30: -16
4.60: -12
5.10: -8
5.60: -5
6.60: -2
7.60: -1
9.60: 0

CS/C=C/CBr and hydrogen cyanide (C#N), Br···H:

2.37: -18
2.57: -23
2.77: -24
2.97: -24
3.17: -22
3.47: -19
3.77: -16
4.27: -12
4.77: -9
5.77: -4
6.77: -2
8.77: 0